Calculated bond strengths (isolated molecules, 298.15 K, ±0.5 kcal/mol):

**CP(C)c1ncco1**

| bond | radicals formed | bond dissociation enthalpy (kcal/mol) |
| --- | --- | --- |
| C-P | methyl radical, [CH3] + C[P]c1ncco1 | 70.5 |
| C-P | C[P]C + [c]1ncco1 | 93.4 |
| C-H | [CH2]P(C)c1ncco1 + hydrogen atom, [H] | 98.6 |
| C-H | CP(C)c1n[c]co1 + hydrogen atom, [H] | 118.8 |
| C-H | CP(C)c1nc[c]o1 + hydrogen atom, [H] | 121.0 |

**CP(C)c1nccs1**

| bond | radicals formed | bond dissociation enthalpy (kcal/mol) |
| --- | --- | --- |
| C-P | methyl radical, [CH3] + C[P]c1nccs1 | 70.2 |
| C-P | C[P]C + [c]1nccs1 | 86.7 |
| C-H | [CH2]P(C)c1nccs1 + hydrogen atom, [H] | 98.0 |
| C-H | CP(C)c1n[c]cs1 + hydrogen atom, [H] | 113.8 |
| C-H | CP(C)c1nc[c]s1 + hydrogen atom, [H] | 118.4 |

**CP(C)c1ncncn1**

| bond | radicals formed | bond dissociation enthalpy (kcal/mol) |
| --- | --- | --- |
| C-P | methyl radical, [CH3] + C[P]c1ncncn1 | 73.3 |
| C-P | C[P]C + [c]1ncncn1 | 82.6 |
| C-H | [CH2]P(C)c1ncncn1 + hydrogen atom, [H] | 98.0 |
| C-H | CP(C)c1n[c]ncn1 + hydrogen atom, [H] | 107.4 |